# Electron affinities of radicals (calculated, gas phase, 298.15 K, ±0.6 kcal/mol)

{"radical": "[CH2]S(=O)CC(CO)c1ccc(C(F)(F)F)cc1", "anion": "[CH2-]S(=O)CC(CO)c1ccc(C(F)(F)F)cc1", "electron_affinity_kcal_per_mol": 54.2}
{"radical": "CS(=O)[CH]C(CO)c1ccc(C(F)(F)F)cc1", "anion": "CS(=O)[CH-]C(CO)c1ccc(C(F)(F)F)cc1", "electron_affinity_kcal_per_mol": 54.2}
{"radical": "CS(=O)CC(C[O])c1ccc(C(F)(F)F)cc1", "anion": "CS(=O)CC(C[O-])c1ccc(C(F)(F)F)cc1", "electron_affinity_kcal_per_mol": 68.8}
{"radical": "[NH]C(=O)c1nc(F)n[nH]1", "anion": "[NH-]C(=O)c1nc(F)n[nH]1", "electron_affinity_kcal_per_mol": 86.6}